## Conformers, computed (isolated molecules, atoms numbered as in the SMILES, hydrogens last, machine-learned potential, ±0.1 kcal/mol)

### C=C(O)Cc1ccc(N)cc1

{"conformer": "1", "shape": "C1-C2-O3-H14 0°; C1-C2-C4-C5 0°; C2-C4-C5-C6 -89°; C7-C8-N9-H19 -26°", "delta_e_kcal_per_mol": 0.00}
{"conformer": "2", "shape": "C1-C2-O3-H14 162°; C1-C2-C4-C5 -129°; C2-C4-C5-C6 -117°; C7-C8-N9-H19 -156°", "delta_e_kcal_per_mol": 0.34}
{"conformer": "3", "shape": "C1-C2-O3-H14 3°; C1-C2-C4-C5 -113°; C2-C4-C5-C6 83°; C7-C8-N9-H19 -27°", "delta_e_kcal_per_mol": 0.72}
{"conformer": "4", "shape": "C1-C2-O3-H14 2°; C1-C2-C4-C5 -112°; C2-C4-C5-C6 -106°; C7-C8-N9-H19 156°", "delta_e_kcal_per_mol": 0.74}

### CC(=O)[C@H]1c2nonc2[C@H](O)[C@H]1/C=N/O

{"conformer": "1", "shape": "C1-C2-C4-C5 110°; C9-C10-O11-H21 73°; C10-C12-C13-N14 139°; C13-N14-O15-H24 178°", "delta_e_kcal_per_mol": 0.00}
{"conformer": "2", "shape": "C1-C2-C4-C5 79°; C9-C10-O11-H21 177°; C10-C12-C13-N14 -23°; C13-N14-O15-H24 -177°", "delta_e_kcal_per_mol": 0.53}
{"conformer": "3", "shape": "C1-C2-C4-C5 36°; C9-C10-O11-H21 65°; C10-C12-C13-N14 14°; C13-N14-O15-H24 -180°", "delta_e_kcal_per_mol": 1.01}

### CC(=O)[C@H]1c2nonc2[C@H](O)[C@H]1/C=N\O

{"conformer": "1", "shape": "C1-C2-C4-C5 90°; C9-C10-O11-H21 72°; C10-C12-C13-N14 -174°; C13-N14-O15-H24 177°", "delta_e_kcal_per_mol": 0.00}
{"conformer": "2", "shape": "C1-C2-C4-C5 86°; C9-C10-O11-H21 -158°; C10-C12-C13-N14 -74°; C13-N14-O15-H24 -178°; hydrogen bond O11-H···O15 1.96 Å", "delta_e_kcal_per_mol": 1.36}
{"conformer": "3", "shape": "C1-C2-C4-C5 22°; C9-C10-O11-H21 61°; C10-C12-C13-N14 61°; C13-N14-O15-H24 -179°", "delta_e_kcal_per_mol": 2.47}
{"conformer": "4", "shape": "C1-C2-C4-C5 44°; C9-C10-O11-H21 176°; C10-C12-C13-N14 -74°; C13-N14-O15-H24 -177°", "delta_e_kcal_per_mol": 2.86}

### CC(=O)[C@H]1c2nonc2[C@H](O)[C@@H]1/C=N/O

{"conformer": "1", "shape": "C1-C2-C4-C5 61°; C9-C10-O11-H21 -166°; C10-C12-C13-N14 0°; C13-N14-O15-H24 -180°; hydrogen bond O11-H···N14 2.01 Å", "delta_e_kcal_per_mol": 0.00}
{"conformer": "2", "shape": "C1-C2-C4-C5 77°; C9-C10-O11-H21 63°; C10-C12-C13-N14 -131°; C13-N14-O15-H24 180°", "delta_e_kcal_per_mol": 0.97}
{"conformer": "3", "shape": "C1-C2-C4-C5 73°; C9-C10-O11-H21 -62°; C10-C12-C13-N14 -12°; C13-N14-O15-H24 180°; hydrogen bond O11-H···N14 2.03 Å", "delta_e_kcal_per_mol": 1.43}
{"conformer": "4", "shape": "C1-C2-C4-C5 77°; C9-C10-O11-H21 66°; C10-C12-C13-N14 -120°; C13-N14-O15-H24 -179°", "delta_e_kcal_per_mol": 1.88}

### NS(=O)(=O)[C@H]1CNOC1

{"conformer": "1", "shape": "H10-N1-S2-O3 -132°; N1-S2-C5-C6 -61°", "delta_e_kcal_per_mol": 0.00}
{"conformer": "2", "shape": "H10-N1-S2-O3 -131°; N1-S2-C5-C6 61°", "delta_e_kcal_per_mol": 0.55}
{"conformer": "3", "shape": "H10-N1-S2-O3 -125°; N1-S2-C5-C6 -180°", "delta_e_kcal_per_mol": 0.61}
{"conformer": "4", "shape": "H10-N1-S2-O3 -131°; N1-S2-C5-C6 -62°", "delta_e_kcal_per_mol": 1.27}
{"conformer": "5", "shape": "H10-N1-S2-O3 174°; N1-S2-C5-C6 -56°", "delta_e_kcal_per_mol": 1.35}

### O/N=C(/CCl)[C@H]1CO1

{"conformer": "1", "shape": "H9-O1-N2-C3 178°; N2-C3-C4-Cl5 -105°; N2-C3-C6-C7 124°", "delta_e_kcal_per_mol": 0.00}
{"conformer": "2", "shape": "H9-O1-N2-C3 179°; N2-C3-C4-Cl5 109°; N2-C3-C6-C7 105°", "delta_e_kcal_per_mol": 0.83}
{"conformer": "3", "shape": "H9-O1-N2-C3 -179°; N2-C3-C4-Cl5 118°; N2-C3-C6-C7 -30°", "delta_e_kcal_per_mol": 3.91}
{"conformer": "4", "shape": "H9-O1-N2-C3 -178°; N2-C3-C4-Cl5 -117°; N2-C3-C6-C7 -33°", "delta_e_kcal_per_mol": 4.35}